**Bonds broken and formed, calculated (isolated molecules, 298.15 K, bond dissociation enthalpies in kcal/mol, ±0.7 kcal/mol)**

CC(=O)CC=Cc1cccc(CC(C)=O)c1 + OO -> CC(=O)CC=Cc1cccc(O)c1 + CC(=O)CO
Broken: C-C in CC(=O)CC=Cc1cccc(CC(C)=O)c1 97.7, O-O in OO 50.1
Formed: C-O in CC(=O)CC=Cc1cccc(O)c1 111.7, C-O in CC(=O)CO 90.4
ΔH = 147.8 - 202.1 = -54.3 kcal/mol